Computed positions (Å) and forces (meV/Å, ±9), distorted molecules. Atoms in the order of the SMILES, hydrogens last

# CC(=O)CC(=O)SC[N+](=O)[O-]

Energy above the relaxed shape: 4973 meV

18
positions, forces
C -1.420 1.548 0.839 -6751 10757 -1540
C -2.164 0.515 0.421 -7706 -7579 3401
O -3.172 -0.065 1.152 4972 3174 -4000
C -1.711 -0.141 -0.802 -1750 -3836 -864
C -0.255 -0.299 -0.958 220 -2476 1385
O 0.509 0.403 -1.494 834 1219 -813
S 0.458 -1.941 -0.076 -1789 1937 71
C 2.052 -1.321 -0.092 4892 -4910 -7326
N 2.641 -0.323 0.664 4122 929 5009
O 1.900 0.348 1.341 -1146 1256 -75
O 3.927 -0.306 0.911 -3299 -351 -2000
H -1.411 2.342 -0.016 1109 -1601 834
H -1.985 2.307 1.531 719 -2056 -431
H -0.604 1.359 1.240 7895 -1717 3149
H -2.253 -1.151 -0.942 1134 1105 874
H -2.105 0.302 -1.659 -330 1715 -1461
H 2.848 -2.384 -0.097 -2253 3386 366
H 2.333 -0.949 -1.318 -874 -950 3423

# CS(=O)(=O)[SiH2]Cc1cccs1

Energy above the relaxed shape: 1960 meV

21
positions, forces
C -0.503 1.032 1.849 -8246 -983 -1258
S 1.046 0.937 1.699 9693 4474 -98
O 1.754 2.003 2.539 -2335 -2434 -1733
O 1.524 -0.388 1.829 119 -2549 868
Si 1.701 1.376 -0.368 -1449 1529 321
C 1.404 -0.064 -1.411 -654 -3245 -147
C -0.029 -0.700 -1.248 2933 5843 -3848
C -0.386 -1.748 -0.621 -359 -5051 4996
C -1.812 -1.908 -0.545 -258 -741 -29
C -2.424 -0.951 -1.293 -3876 -1344 683
S -1.425 0.148 -1.977 2386 822 -342
H -0.987 0.242 1.139 859 1197 1125
H -0.809 0.758 2.832 -108 -182 967
H -0.975 1.980 1.582 537 72 119
H 0.791 2.505 -0.781 494 -218 22
H 3.098 1.712 -0.320 537 216 209
H 1.677 0.085 -2.462 -284 208 113
H 2.115 -0.885 -1.078 -683 896 -195
H 0.330 -2.352 0.077 -1302 1084 -1672
H -2.346 -2.707 -0.008 435 520 -405
H -3.539 -0.873 -1.471 1559 -117 307

# C=C[C@H](O/C=C/C(C)=O)C(N)=O

Energy above the relaxed shape: 601 meV

23
positions, forces
C 2.793 -1.914 1.640 -1965 1183 -54
C 2.582 -1.152 0.555 3562 -1552 -363
C 1.372 -0.510 0.124 -1601 2244 904
O 0.382 -0.676 1.126 -1506 -180 11
C -0.783 0.065 1.023 1779 -2437 1945
C -1.089 0.981 0.162 1798 1333 -3227
C -2.326 1.702 0.297 -361 1854 -2177
C -2.625 2.765 -0.787 806 -1013 1127
O -3.100 1.524 1.181 -1403 -526 1833
C 0.928 -0.946 -1.239 1327 543 -2813
N 0.122 -2.013 -1.317 816 1113 -413
O 1.419 -0.390 -2.241 -830 -672 1528
H 3.732 -2.335 1.884 700 -290 31
H 1.963 -1.990 2.351 463 -306 -170
H 3.455 -1.015 -0.146 -1125 -73 645
H 1.554 0.577 0.089 117 -247 -494
H -1.457 -0.211 1.816 -83 49 194
H -0.404 1.222 -0.709 -956 -189 1182
H -1.828 3.481 -0.800 445 552 76
H -3.558 3.230 -0.588 -715 340 165
H -2.614 2.302 -1.742 -133 -478 -947
H -0.142 -2.398 -2.181 -179 -195 -932
H -0.228 -2.373 -0.500 -959 -1054 1955

# C=CC[C@H]1CC[C@H](C(F)F)C1=O

Energy above the relaxed shape: 9336 meV

24
positions, forces
C -1.845 0.056 -3.433 17756 6853 7930
C -1.853 0.559 -2.213 2990 -11 -200
C -0.546 1.034 -1.381 -19795 3196 11017
C -0.516 0.425 -0.108 3613 -4177 -1116
C -0.143 -1.219 -0.168 3369 4430 -4249
C 0.485 -1.384 1.087 -1664 -1949 4721
C 1.176 -0.180 1.354 7102 4727 4838
C 1.565 0.269 2.956 -2268 -1194 503
F 2.197 -0.760 3.659 437 1186 -1523
F 0.367 0.295 3.674 432 828 -777
C 0.637 1.030 0.690 -5078 -12733 -563
O 0.806 2.109 0.768 3262 12476 1176
H -2.441 -0.319 -3.898 -12393 -7252 -9407
H -0.559 -0.052 -3.903 -4124 261 1009
H -2.776 0.576 -1.792 -2567 408 1890
H -0.013 1.059 -1.992 15973 -380 -15444
H -0.822 2.159 -1.267 575 -1439 278
H -1.430 0.324 0.304 -3004 797 1966
H 0.641 -1.293 -1.013 -972 73 1004
H -0.880 -1.838 -0.458 -2804 -1866 -551
H -0.426 -1.425 1.852 2103 -539 -886
H 1.307 -2.076 1.262 -1081 -1363 -153
H 2.308 -0.199 1.167 -1212 -392 -881
H 2.084 1.293 3.109 -647 -1941 -580